## Proton affinities (computed, isolated molecules, 298.15 K, from a machine-learned potential, ±0.7 kcal/mol)

### C=CC(=C)C1NCNc2c1nnc(NC)c2OC(F)(F)F

ion formed	atom	proton affinity (kcal/mol)
C=CC(=C)C1NCNc2c1n[nH+]c(NC)c2OC(F)(F)F	N	239.5
C=CC(=C)C1NCNc2c1[nH+]nc(NC)c2OC(F)(F)F	N	236.9
C=CC(=C)C1[NH2+]CNc2c1nnc(NC)c2OC(F)(F)F	N	222.9
C=CC(=C)C1NCNc2c1nnc([NH2+]C)c2OC(F)(F)F	N	214.4
C=CC(=C)C1NC[NH2+]c2c1nnc(NC)c2OC(F)(F)F	N	210.9

### C=CC(=NO)C1(C(C)=Cc2cccs2)CNC(Br)(Br)C1

ion formed	atom	proton affinity (kcal/mol)
C=CC(=NO)C1(C(C)=Cc2cccs2)C[NH2+]C(Br)(Br)C1	N	220.5
C=CC(=[NH+]O)C1(C(C)=Cc2cccs2)CNC(Br)(Br)C1	N	218.4